**Computed enthalpies of isomers (gas phase, 298.15 K, ±1 kJ/mol)**

**C11H12O3S**

isomer,relative enthalpy (kJ/mol)
CS(=O)(=O)/C=C/C=C/Oc1ccccc1,0
CS(=O)(=O)/C=C/C=C\Oc1ccccc1,2
CS(=O)(=O)/C=C\C=C/Oc1ccccc1,8
CS(=O)(=O)/C=C\C=C\Oc1ccccc1,9

**C5H8OS**

isomer,relative enthalpy (kJ/mol)
CC(=O)[C@H]1C[C@@H]1S,0
CC(=O)[C@H]1C[C@H]1S,8

**C14H24OS**

isomer,relative enthalpy (kJ/mol)
S[C@H]1C[C@]23CCCCCC[C@@H]2CCC[C@@H]3O1,0
S[C@H]1C[C@]23CCCCCC[C@H]2CCC[C@@H]3O1,7
S[C@H]1C[C@]23CCCCCC[C@H]2CCC[C@H]3O1,20
S[C@H]1C[C@]23CCCCCC[C@@H]2CCC[C@H]3O1,43

**C11H12O4**

isomer,relative enthalpy (kJ/mol)
O=C(/C=C/[C@H](O)Oc1ccccc1)CO,0
O=C(/C=C\[C@H](O)Oc1ccccc1)CO,5